**Vibrations of c1cnc2cn[nH]c2c1, C6H5N3 (computed, isolated molecules, harmonic)**

Frequencies (harmonic, cm-1): 215, 251, 395, 423, 434, 548, 594, 643, 669, 772, 779, 800, 872, 919, 943, 944, 987, 1043, 1100, 1144, 1210, 1250, 1304, 1338, 1372, 1420, 1438, 1502, 1540, 1616, 1658, 3175, 3196, 3212, 3267, 3695
Zero-point energy: 279.1 kJ/mol
Entropy at 298.15 K (vibrations below 60 cm^-1 counted as 60): 327.1 J/(mol K)
Rotational constants (GHz): 4.050, 1.707, 1.201